## Geometry (computed, gas phase, Å, at the energy minimum)

30
C10H13ClF2N2O2
C -0.48 2.26 0.03
H -1.68 -3.66 -3.23
H -1.82 -0.44 -0.54
C 0.91 2.76 0.46
F -1.42 -1.69 -3.20
O 0.24 4.20 2.18
H 1.30 2.05 2.50
H 1.87 4.40 1.12
H 0.39 -2.20 -1.51
C 0.73 0.50 1.12
H -1.26 2.73 0.63
H 1.40 -1.50 1.93
H 1.58 2.74 -0.41
N 0.91 4.14 0.90
H -0.68 2.49 -1.02
H -1.86 -2.90 1.17
H 0.28 -3.98 -1.60
C -0.34 0.81 0.33
F 0.09 -3.08 -3.97
O -1.36 -3.04 -0.75
C -0.29 -3.05 -1.66
C -0.89 -2.93 -3.04
C -0.96 -2.76 0.58
C 1.47 1.73 1.48
C 0.70 -0.90 1.37
H -0.41 4.88 2.04
C -0.41 -1.38 0.72
Cl 3.26 1.61 1.33
N -1.06 -0.32 0.10
H -0.21 -3.48 0.93
SMILES: ON[C@@H]1Cc2[nH]c(COCC(F)F)cc2[C@H]1Cl

26
C7H16N2O
H 1.20 -0.08 -2.57
H -2.72 1.10 0.28
H 1.62 2.37 0.25
H 1.42 1.63 -2.19
H -2.45 -2.97 0.44
H -1.16 -1.90 0.97
H -0.75 -0.20 -1.06
H 1.14 -1.80 -0.70
H 1.67 1.16 1.54
C -2.92 -0.99 0.54
C -0.28 0.53 -0.39
H -0.49 1.01 1.58
C 1.68 0.62 -1.88
H 1.32 -1.28 0.98
H -0.54 1.52 -0.77
C 1.62 -1.07 -0.04
C 1.92 1.35 0.49
N -2.10 -2.05 0.65
H 2.76 0.50 -1.97
H 3.00 1.28 0.39
O -4.08 -1.06 0.17
C 1.23 0.35 -0.44
H 2.70 -1.21 -0.12
H -2.65 0.55 1.95
C -2.30 0.34 0.94
N -0.84 0.31 0.95
SMILES: CC(C)(C)CNCC(N)=O